# Bond lengths and angles of O=C(O)CC(=O)[C@@H](O)C(F)F (computed, isolated molecules, atoms numbered as in the SMILES, hydrogens last)

bond,length (Å)
O1=C2,1.202
C2-O3,1.342
C2-C4,1.506
C4-C5,1.508
C5=O6,1.209
C5-C7,1.527
C7-O8,1.395
C7-C9,1.519
C9-F10,1.358
C9-F11,1.361
O3-H12,0.966
C4-H13,1.091
C4-H14,1.089
C7-H15,1.093
O8-H16,0.968
C9-H17,1.087

angle,value (degrees)
O1-C2-O3,123.4
O1-C2-C4,125.9
O3-C2-C4,110.7
C2-C4-C5,113.8
C4-C5-O6,121.4
C4-C5-C7,120.3
O6-C5-C7,118.4
C5-C7-O8,110.2
C5-C7-C9,111.4
O8-C7-C9,108.4
C7-C9-F10,110.5
C7-C9-F11,110.1
F10-C9-F11,106.9